Isomers of C7H15NSi, calculated (isolated molecules, 298.15 K, machine-learned potential, ±0.19 kcal/mol)

{"isomer": "C=C(N)/C=C\\[Si](C)(C)C", "relative_enthalpy_kcal_per_mol": 3.6}
{"isomer": "C=C(N)/C=C/[Si](C)(C)C", "relative_enthalpy_kcal_per_mol": 0.0}